Reaction enthalpies from bond strengths (calculated, gas phase, 298.15 K, bond dissociation enthalpies in kcal/mol, machine-learned potential, ±0.5 kcal/mol)

OCC1CCCCC1 (hydroxymethylcyclohexane) + Cl (hydrogen chloride) -> OCC1CCC(Cl)CC1 + [H][H] (hydrogen)
Broken: C-H in OCC1CCCCC1 (hydroxymethylcyclohexane) 99.0, Cl-H in Cl (hydrogen chloride) 103.0
Formed: C-Cl in OCC1CCC(Cl)CC1 86.4, H-H in [H][H] (hydrogen) 104.1
ΔH = 202.0 - 190.5 = 11.5 kcal/mol